**Computed conformers (gas phase, atoms numbered as in the SMILES, hydrogens last, ±0.4 kJ/mol)**

**CCO[C@]1([C@H](O)OC)CC[C@](Br)(OC)C[C@@H]1C**

conformer	shape	ΔE (kJ/mol)
1	C1-C2-O3-C4 180°; C2-O3-C4-C5 55°; O3-C4-C5-O6 169°; C4-C5-O6-H24 -60°; C4-C5-O7-C8 -168°; O3 on C4 axial; C5 on C4 equatorial; Br12 on C11 axial; O13 on C11 equatorial; C17 on C16 equatorial	0.00
2	C1-C2-O3-C4 169°; C2-O3-C4-C5 74°; O3-C4-C5-O6 -75°; C4-C5-O6-H24 155°; C4-C5-O7-C8 -174°; O3 on C4 axial; C5 on C4 equatorial; Br12 on C11 axial; O13 on C11 equatorial; C17 on C16 equatorial	0.67
3	C1-C2-O3-C4 -176°; C2-O3-C4-C5 72°; O3-C4-C5-O6 -84°; C4-C5-O6-H24 172°; C4-C5-O7-C8 68°; O3 on C4 axial; C5 on C4 equatorial; Br12 on C11 axial; O13 on C11 equatorial; C17 on C16 equatorial	4.72
4	C1-C2-O3-C4 177°; C2-O3-C4-C5 56°; O3-C4-C5-O6 165°; C4-C5-O6-H24 150°; C4-C5-O7-C8 -172°; O3 on C4 axial; C5 on C4 equatorial; Br12 on C11 axial; O13 on C11 equatorial; C17 on C16 equatorial	5.69
5	C1-C2-O3-C4 77°; C2-O3-C4-C5 42°; O3-C4-C5-O6 -75°; C4-C5-O6-H24 -68°; C4-C5-O7-C8 -166°; O3 on C4 axial; C5 on C4 equatorial; Br12 on C11 axial; O13 on C11 equatorial; C17 on C16 equatorial	7.81

**CCO[C@]1([C@H](O)OC)CC[C@@](Br)(OC)C[C@H]1C**

conformer	shape	ΔE (kJ/mol)
1	C1-C2-O3-C4 -163°; C2-O3-C4-C5 -169°; O3-C4-C5-O6 -59°; C4-C5-O6-H24 50°; C4-C5-O7-C8 -174°; O3 on C4 equatorial; C5 on C4 axial; Br12 on C11 axial; O13 on C11 equatorial; C17 on C16 equatorial; hydrogen bond O6-H···O3 2.14 Å	0.00
2	C1-C2-O3-C4 165°; C2-O3-C4-C5 68°; O3-C4-C5-O6 -74°; C4-C5-O6-H24 -65°; C4-C5-O7-C8 -167°; O3 on C4 equatorial; C5 on C4 axial; Br12 on C11 axial; O13 on C11 equatorial; C17 on C16 equatorial	10.00
3	C1-C2-O3-C4 -166°; C2-O3-C4-C5 78°; O3-C4-C5-O6 36°; C4-C5-O6-H24 -27°; C4-C5-O7-C8 -174°; hydrogen bond O6-H···O3 2.00 Å	16.51
4	C1-C2-O3-C4 176°; C2-O3-C4-C5 -73°; O3-C4-C5-O6 -50°; C4-C5-O6-H24 28°; C4-C5-O7-C8 -174°; hydrogen bond O6-H···O3 2.11 Å	21.63

**CCO[C@]1([C@H](O)OC)CC[C@@](Br)(OC)C[C@@H]1C**

conformer	shape	ΔE (kJ/mol)
1	C1-C2-O3-C4 -178°; C2-O3-C4-C5 63°; O3-C4-C5-O6 33°; C4-C5-O6-H24 155°; C4-C5-O7-C8 -173°; O3 on C4 axial; C5 on C4 equatorial; Br12 on C11 equatorial; O13 on C11 axial; C17 on C16 equatorial	0.00
2	C1-C2-O3-C4 -86°; C2-O3-C4-C5 112°; O3-C4-C5-O6 41°; C4-C5-O6-H24 -38°; C4-C5-O7-C8 -176°; O3 on C4 equatorial; C5 on C4 axial; Br12 on C11 axial; O13 on C11 equatorial; C17 on C16 axial; hydrogen bond O6-H···O3 1.98 Å	2.92
3	C1-C2-O3-C4 -174°; C2-O3-C4-C5 81°; O3-C4-C5-O6 44°; C4-C5-O6-H24 -36°; C4-C5-O7-C8 -174°; hydrogen bond O6-H···O3 2.07 Å	3.85
4	C1-C2-O3-C4 -166°; C2-O3-C4-C5 84°; O3-C4-C5-O6 44°; C4-C5-O6-H24 -36°; C4-C5-O7-C8 -174°; hydrogen bond O6-H···O3 2.06 Å	10.23

**OC[C@@H]1CC[C@@H](CO)CC1**

conformer	shape	ΔE (kJ/mol)
1	H11-O1-C2-C3 67°; O1-C2-C3-C4 -63°; C5-C6-C7-O8 -62°; C6-C7-O8-H22 180°; C2 on C3 equatorial; C7 on C6 equatorial	0.00
2	H11-O1-C2-C3 64°; O1-C2-C3-C4 -177°; C5-C6-C7-O8 -59°; C6-C7-O8-H22 -64°; C2 on C3 equatorial; C7 on C6 equatorial	0.57
3	H11-O1-C2-C3 -179°; O1-C2-C3-C4 -176°; C5-C6-C7-O8 62°; C6-C7-O8-H22 179°; C2 on C3 equatorial; C7 on C6 equatorial	1.85
4	H11-O1-C2-C3 67°; O1-C2-C3-C4 -64°; C5-C6-C7-O8 60°; C6-C7-O8-H22 70°; C2 on C3 equatorial; C7 on C6 equatorial	2.12
5	H11-O1-C2-C3 -179°; O1-C2-C3-C4 -171°; C5-C6-C7-O8 -174°; C6-C7-O8-H22 61°	23.49

**COCC(=O)CC(=O)OC(F)(F)F**

conformer	shape	ΔE (kJ/mol)
1	C1-O2-C3-C4 160°; O2-C3-C4-O5 159°; C3-C4-C6-C7 -44°; C4-C6-C7-O8 -37°; C6-C7-O9-C10 -179°	0.00
2	C1-O2-C3-C4 168°; O2-C3-C4-O5 170°; C3-C4-C6-C7 -48°; C4-C6-C7-O8 148°; C6-C7-O9-C10 178°	2.53
3	C1-O2-C3-C4 -179°; O2-C3-C4-O5 -174°; C3-C4-C6-C7 -179°; C4-C6-C7-O8 -100°; C6-C7-O9-C10 -177°	6.41

**NCc1nc2c(o1)CCN2**

conformer	shape	ΔE (kJ/mol)
1	H11-N1-C2-C3 -53°; N1-C2-C3-N4 19°	0.00
2	H11-N1-C2-C3 -58°; N1-C2-C3-N4 97°	0.77
3	H11-N1-C2-C3 -179°; N1-C2-C3-N4 -132°	7.00
4	H11-N1-C2-C3 -180°; N1-C2-C3-N4 -124°	7.45